Computed positions (Å) and forces (eV/Å, ±0.009), a distorted molecule. Atoms in the order of the SMILES, hydrogens last

## C=C[C@H](F)N/C=C/[Si](C)(C)C

Energy above the relaxed shape: 0.174 eV

C1: at (-3.197, 1.900, -3.729); force (0.327, -2.218, -1.422)
C2: at (-2.375, 2.226, -2.737); force (0.045, -0.113, -0.040)
C3: at (-1.211, 1.389, -2.307); force (0.003, -0.018, 0.000)
F4: at (-1.119, 0.263, -3.139); force (0.029, 0.001, 0.023)
N5: at (-1.331, 1.022, -0.950); force (0.008, 0.021, -0.018)
C6: at (-0.249, 0.439, -0.299); force (0.031, 0.013, -0.030)
C7: at (-0.311, -0.330, 0.797); force (-0.003, -0.022, 0.038)
Si8: at (1.187, -1.006, 1.649); force (-0.001, -0.001, -0.013)
C9: at (1.085, -2.872, 1.716); force (0.004, 0.019, -0.015)
C10: at (2.719, -0.494, 0.708); force (0.001, 0.002, 0.018)
C11: at (1.278, -0.348, 3.396); force (0.017, -0.006, 0.019)
H12: at (-4.028, 2.540, -3.987); force (-0.012, -0.059, -0.057)
H13: at (-3.038, 0.903, -4.356); force (-0.376, 2.401, 1.519)
H14: at (-2.514, 3.136, -2.167); force (-0.016, 0.003, -0.015)
H15: at (-0.267, 1.921, -2.441); force (-0.006, -0.007, 0.002)
H16: at (-2.238, 0.671, -0.685); force (-0.013, -0.005, -0.003)
H17: at (0.703, 0.699, -0.751); force (-0.017, -0.005, 0.011)
H18: at (-1.302, -0.555, 1.189); force (0.000, 0.000, -0.005)
H19: at (1.952, -3.293, 2.226); force (0.004, -0.007, 0.004)
H20: at (0.193, -3.196, 2.253); force (-0.014, -0.005, 0.007)
H21: at (1.043, -3.297, 0.712); force (0.004, -0.001, 0.003)
H22: at (2.705, -0.869, -0.316); force (-0.003, -0.003, -0.020)
H23: at (2.830, 0.590, 0.673); force (-0.003, -0.002, -0.001)
H24: at (3.607, -0.900, 1.195); force (0.005, 0.003, 0.002)
H25: at (1.358, 0.740, 3.401); force (0.001, 0.002, 0.002)
H26: at (0.387, -0.618, 3.965); force (-0.002, 0.001, -0.003)
H27: at (2.144, -0.752, 3.924); force (-0.014, 0.005, -0.007)